**Calculated proton affinities (isolated molecules, 298.15 K, from a machine-learned potential, ±2 kJ/mol)**

FC(F)(F)CNc1cccc(S)c1:

| ion formed | atom | proton affinity (kJ/mol) |
| --- | --- | --- |
| FC(F)(F)C[NH2+]c1cccc(S)c1 | N | 871.7 |
| FC(F)(F)CNc1cccc([SH2+])c1 | S | 802.7 |

FC(F)(F)c1cccc(NCC2CC2)c1:

| ion formed | atom | proton affinity (kJ/mol) |
| --- | --- | --- |
| FC(F)(F)c1cccc([NH2+]CC2CC2)c1 | N | 904.7 |

FC(F)(F)c1cccc(NCS)c1:

| ion formed | atom | proton affinity (kJ/mol) |
| --- | --- | --- |
| FC(F)(F)c1cccc([NH2+]CS)c1 | N | 870.6 |

FCNc1cccc(-c2ccccc2)c1:

| ion formed | atom | proton affinity (kJ/mol) |
| --- | --- | --- |
| FC[NH2+]c1cccc(-c2ccccc2)c1 | N | 872.4 |